**Computed conformers (isolated molecules, atoms numbered as in the SMILES, hydrogens last, from a machine-learned potential, ±0.4 kJ/mol)**

Nc1ccc(NC(=O)NOc2ccccc2)cc1

conformer: shape, relative energy (kJ/mol)
1: H19-N1-C2-C3 -28°; C4-C5-N6-C7 176°; C5-N6-C7-O8 0°; N6-C7-N9-O10 25°; C7-N9-O10-C11 -117°, 0.0
2: H19-N1-C2-C3 -156°; C4-C5-N6-C7 180°; C5-N6-C7-O8 1°; N6-C7-N9-O10 -25°; C7-N9-O10-C11 117°, 0.0
3: H19-N1-C2-C3 -155°; C4-C5-N6-C7 -1°; C5-N6-C7-O8 -1°; N6-C7-N9-O10 25°; C7-N9-O10-C11 -120°, 0.0
4: H19-N1-C2-C3 -155°; C4-C5-N6-C7 -9°; C5-N6-C7-O8 5°; N6-C7-N9-O10 27°; C7-N9-O10-C11 74°, 5.5

Nc1ccc(NC(=O)N[N+](=O)[O-])cc1

1: H15-N1-C2-C3 28°; C4-C5-N6-C7 -175°; C5-N6-C7-O8 -2°; N6-C7-N9-N10 -20°; C7-N9-N10-O11 -161°; hydrogen bond N6-H···O12 1.89 Å, 0.0
2: H15-N1-C2-C3 -28°; C4-C5-N6-C7 179°; C5-N6-C7-O8 0°; N6-C7-N9-N10 1°; C7-N9-N10-O11 179°; hydrogen bond N6-H···O12 1.88 Å, 0.3

O=C(NB(O)O)NC(F)(F)F

1: O1-C2-N3-B4 -1°; C2-N3-B4-O5 180°; N3-B4-O5-H13 -180°; N3-B4-O6-H14 1°; O1-C2-N7-C8 159°; hydrogen bond O6-H···O1 1.89 Å, 0.0
2: O1-C2-N3-B4 -178°; C2-N3-B4-O5 179°; N3-B4-O5-H13 180°; N3-B4-O6-H14 -180°; O1-C2-N7-C8 4°; hydrogen bond N7-H···O6 1.95 Å, 25.2
3: O1-C2-N3-B4 -154°; C2-N3-B4-O5 0°; N3-B4-O5-H13 9°; N3-B4-O6-H14 -177°; O1-C2-N7-C8 -4°, 31.4

O=C(NB(O)O)Nc1ccc(C(F)(F)F)cc1

1: O1-C2-N3-B4 -2°; C2-N3-B4-O5 -1°; N3-B4-O5-H19 2°; N3-B4-O6-H20 -180°; O1-C2-N7-C8 180°; hydrogen bond O5-H···O1 1.86 Å, 0.0
2: O1-C2-N3-B4 -180°; C2-N3-B4-O5 180°; N3-B4-O5-H19 0°; N3-B4-O6-H20 -180°; O1-C2-N7-C8 0°; hydrogen bond N7-H···O6 1.92 Å, 8.5
3: O1-C2-N3-B4 -180°; C2-N3-B4-O5 179°; N3-B4-O5-H19 179°; N3-B4-O6-H20 180°; O1-C2-N7-C8 1°; hydrogen bond N7-H···O6 1.93 Å, 15.7

O=C(NB(O)O)Nc1ccccc1

1: O1-C2-N3-B4 -2°; C2-N3-B4-O5 -1°; N3-B4-O5-H15 1°; N3-B4-O6-H16 -180°; O1-C2-N7-C8 -176°; hydrogen bond O5-H···O1 1.85 Å, 0.0
2: O1-C2-N3-B4 180°; C2-N3-B4-O5 180°; N3-B4-O5-H15 0°; N3-B4-O6-H16 180°; O1-C2-N7-C8 0°; hydrogen bond N7-H···O6 1.93 Å, 15.7
3: O1-C2-N3-B4 -2°; C2-N3-B4-O5 -1°; N3-B4-O5-H15 2°; N3-B4-O6-H16 0°; O1-C2-N7-C8 -177°; hydrogen bond O5-H···O1 1.85 Å, 18.5

O=C(NBr)Nc1ccc(Cl)cc1

1: O1-C2-N3-Br4 -151°; O1-C2-N5-C6 2°; C2-N5-C6-C7 172°, 0.0
2: O1-C2-N3-Br4 13°; O1-C2-N5-C6 0°; C2-N5-C6-C7 169°, 13.1
3: O1-C2-N3-Br4 131°; O1-C2-N5-C6 159°; C2-N5-C6-C7 153°, 14.7
4: O1-C2-N3-Br4 19°; O1-C2-N5-C6 -179°; C2-N5-C6-C7 133°, 15.8